# Enthalpies of isomers of C7H6FNO (calculated, isolated molecules, 298.15 K, from a machine-learned potential, ±0.02 eV)

isomer: ΔH relative to the lowest isomer listed (eV)
Cc1ncc(C=O)cc1F: 0.160
O/N=C/c1cccc(F)c1: 1.395
O=CCc1cccnc1F: 0.133
Nc1cccc(C=O)c1F: 0.000